Bond dissociation enthalpies, computed (gas phase, 298.15 K, ±2 kJ/mol):

COc1ccc(C=CC(C)=O)cc1

| bond | radicals formed | bond dissociation enthalpy (kJ/mol) |
| --- | --- | --- |
| C-O | [CH3] (methyl radical) + CC(=O)C=Cc1ccc([O])cc1 | 262.9 |
| C-O | C[O] (methoxy radical) + CC(=O)C=Cc1cc[c]cc1 | 429.8 |
| C-C | COc1cc[c]cc1 + [CH]=CC(C)=O | 496.6 |
| C-C | [CH]=Cc1ccc(OC)cc1 + C[C]=O (acetyl radical) | 407.0 |
| C-C | COc1ccc(C=C[C]=O)cc1 + [CH3] (methyl radical) | 350.7 |
| C-H | [CH2]Oc1ccc(C=CC(C)=O)cc1 + [H] (hydrogen atom) | 409.7 |
| C-H | COc1[c]cc(C=CC(C)=O)cc1 + [H] (hydrogen atom) | 471.7 |
| C-H | COc1c[c]c(C=CC(C)=O)cc1 + [H] (hydrogen atom) | 470.7 |
| C-H | COc1ccc([C]=CC(C)=O)cc1 + [H] (hydrogen atom) | 432.5 |
| C-H | COc1ccc(C=[C]C(C)=O)cc1 + [H] (hydrogen atom) | 467.6 |
| C-H | [CH2]C(=O)C=Cc1ccc(OC)cc1 + [H] (hydrogen atom) | 401.9 |

COc1ccc(C=C[N+](=O)[O-])cc1

| bond | radicals formed | bond dissociation enthalpy (kJ/mol) |
| --- | --- | --- |
| C-O | [CH3] (methyl radical) + [O]c1ccc(C=C[N+](=O)[O-])cc1 | 269.5 |
| C-O | C[O] (methoxy radical) + O=[N+]([O-])C=Cc1cc[c]cc1 | 431.9 |
| C-C | COc1cc[c]cc1 + [CH]=C[N+](=O)[O-] | 510.4 |
| C-H | [CH2]Oc1ccc(C=C[N+](=O)[O-])cc1 + [H] (hydrogen atom) | 410.8 |
| C-H | COc1[c]cc(C=C[N+](=O)[O-])cc1 + [H] (hydrogen atom) | 473.0 |
| C-H | COc1c[c]c(C=C[N+](=O)[O-])cc1 + [H] (hydrogen atom) | 470.2 |
| C-H | COc1ccc([C]=C[N+](=O)[O-])cc1 + [H] (hydrogen atom) | 441.5 |
| C-H | COc1ccc(C=[C][N+](=O)[O-])cc1 + [H] (hydrogen atom) | 487.0 |
| C-N | [CH]=Cc1ccc(OC)cc1 + O=[N+][O-] | 304.9 |

COc1ccc(C=Cc2ccc(OC)cc2)cc1

| bond | radicals formed | bond dissociation enthalpy (kJ/mol) |
| --- | --- | --- |
| C-O | [CH3] (methyl radical) + COc1ccc(C=Cc2ccc([O])cc2)cc1 | 248.7 |
| C-O | C[O] (methoxy radical) + COc1ccc(C=Cc2cc[c]cc2)cc1 | 427.0 |
| C-C | COc1cc[c]cc1 + [CH]=Cc1ccc(OC)cc1 | 494.0 |
| C-H | [CH2]Oc1ccc(C=Cc2ccc(OC)cc2)cc1 + [H] (hydrogen atom) | 408.1 |
| C-H | COc1[c]cc(C=Cc2ccc(OC)cc2)cc1 + [H] (hydrogen atom) | 470.7 |
| C-H | COc1c[c]c(C=Cc2ccc(OC)cc2)cc1 + [H] (hydrogen atom) | 468.6 |
| C-H | COc1ccc([C]=Cc2ccc(OC)cc2)cc1 + [H] (hydrogen atom) | 434.3 |